Relaxed molecules: calculated positions (Å); atoms in the order of the SMILES, hydrogens last

O1: at (0.794, 3.956, -2.540)
N2: at (0.192, 3.021, -2.036)
O3: at (-1.013, 2.986, -1.837)
C4: at (0.988, 1.810, -1.645)
C5: at (0.610, 0.628, -2.565)
C6: at (0.308, -0.530, -1.613)
C7: at (-0.296, 0.164, -0.388)
C8: at (-0.435, -0.695, 0.837)
C9: at (-1.685, -0.894, 1.419)
C10: at (-1.840, -1.686, 2.553)
C11: at (-0.723, -2.288, 3.111)
Cl12: at (-0.898, -3.274, 4.523)
C13: at (0.536, -2.110, 2.554)
C14: at (0.670, -1.317, 1.422)
C15: at (0.636, 1.371, -0.220)
H16: at (2.020, 2.125, -1.754)
H17: at (1.397, 0.410, -3.282)
H18: at (-0.290, 0.890, -3.121)
H19: at (1.231, -1.039, -1.325)
H20: at (-0.357, -1.271, -2.050)
H21: at (-1.284, 0.539, -0.663)
H22: at (-2.555, -0.423, 0.982)
H23: at (-2.813, -1.835, 2.998)
H24: at (1.395, -2.587, 3.003)
H25: at (1.656, -1.185, 0.994)
H26: at (0.199, 2.174, 0.368)
H27: at (1.555, 1.054, 0.275)

SMILES: O=[N+]([O-])[C@@H]1CC[C@@H](c2ccc(Cl)cc2)C1

---

O1: at (-1.636, -0.346, 0.686)
C2: at (-1.078, 0.721, 0.804)
O3: at (-1.541, 1.735, 1.531)
N4: at (0.067, 1.036, 0.104)
F5: at (0.701, 2.156, 0.653)
C6: at (1.087, 0.021, -0.170)
C7: at (0.649, -1.019, -1.196)
O8: at (-0.011, -2.130, -0.652)
H9: at (-2.377, 1.426, 1.901)
H10: at (1.914, 0.594, -0.581)
H11: at (1.410, -0.470, 0.750)
H12: at (0.055, -0.524, -1.971)
H13: at (1.552, -1.405, -1.665)
H14: at (-0.791, -1.794, -0.194)

SMILES: O=C(O)N(F)CCO

---

O1: at (-2.469, -0.288, 1.546)
C2: at (-1.613, -0.256, 0.715)
C3: at (-0.855, 0.950, 0.193)
C4: at (0.367, 0.338, -0.485)
C5: at (1.501, 0.202, 0.515)
Cl6: at (2.941, -0.540, -0.233)
C7: at (-0.187, -1.021, -0.911)
O8: at (-1.164, -1.370, 0.084)
H9: at (-0.638, 1.636, 1.008)
H10: at (-1.495, 1.466, -0.523)
H11: at (0.711, 0.911, -1.343)
H12: at (1.215, -0.433, 1.353)
H13: at (1.808, 1.173, 0.891)
H14: at (0.562, -1.805, -0.930)
H15: at (-0.683, -0.965, -1.880)

SMILES: O=C1C[C@@H](CCl)CO1

---

O1: at (-2.787, -0.084, 0.363)
C2: at (-2.345, 0.762, -0.373)
C3: at (-0.881, 0.919, -0.665)
N4: at (-0.125, -0.066, 0.050)
C5: at (1.216, -0.100, -0.045)
O6: at (1.871, 0.668, -0.728)
C7: at (1.910, -1.173, 0.762)
F8: at (1.013, -1.940, 1.484)
H9: at (-3.008, 1.481, -0.881)
H10: at (-0.576, 1.934, -0.395)
H11: at (-0.728, 0.840, -1.745)
H12: at (-0.621, -0.720, 0.636)
H13: at (2.602, -0.699, 1.454)
H14: at (2.459, -1.823, 0.084)

SMILES: O=CCNC(=O)CF

---

O1: at (2.415, -0.286, -0.641)
O2: at (1.792, 0.941, -0.174)
C3: at (0.400, 0.766, -0.353)
C4: at (-0.141, -0.315, 0.568)
C5: at (-1.623, -0.489, 0.418)
F6: at (-2.095, -1.430, 1.242)
F7: at (-1.960, -0.849, -0.829)
F8: at (-2.289, 0.644, 0.689)
H9: at (2.943, 0.066, -1.365)
H10: at (0.182, 0.540, -1.397)
H11: at (-0.018, 1.740, -0.102)
H12: at (0.331, -1.269, 0.342)
H13: at (0.064, -0.060, 1.606)

SMILES: OOCCC(F)(F)F

---

C1: at (0.652, 4.035, -2.907)
S2: at (0.631, 2.409, -2.158)
N3: at (-0.272, 2.815, -0.792)
C4: at (-0.546, 1.904, 0.075)
C5: at (-0.169, 0.507, 0.049)
C6: at (-0.531, -0.334, 1.037)
C7: at (-0.210, -1.739, 1.125)
C8: at (-0.575, -2.597, 2.136)
C9: at (-0.105, -3.921, 1.941)
C10: at (0.609, -4.048, 0.783)
S11: at (0.714, -2.570, -0.072)
H12: at (-0.360, 4.360, -3.127)
H13: at (1.216, 3.939, -3.834)
H14: at (1.145, 4.745, -2.249)
H15: at (-1.132, 2.238, 0.928)
H16: at (0.421, 0.149, -0.788)
H17: at (-1.121, 0.056, 1.861)
H18: at (-1.158, -2.276, 2.985)
H19: at (-0.286, -4.736, 2.623)
H20: at (1.078, -4.933, 0.388)

SMILES: CS/N=C\C=C\c1cccs1

---

C1: at (0.668, 2.417, 0.720)
C2: at (0.874, 0.983, 0.338)
O3: at (1.065, 0.108, 1.157)
C4: at (0.823, 0.653, -1.134)
C5: at (0.712, -0.828, -1.401)
O6: at (1.185, -1.348, -2.381)
C7: at (-0.037, -1.726, -0.398)
O8: at (0.340, -2.846, -0.165)
C9: at (-1.333, -1.179, 0.207)
N10: at (-1.867, -1.995, 1.123)
O11: at (-1.798, -0.116, -0.171)
H12: at (0.906, 2.564, 1.769)
H13: at (-0.380, 2.663, 0.544)
H14: at (1.270, 3.076, 0.096)
H15: at (1.727, 1.022, -1.624)
H16: at (-0.029, 1.154, -1.595)
H17: at (-2.726, -1.742, 1.574)
H18: at (-1.400, -2.858, 1.339)

SMILES: CC(=O)CC(=O)C(=O)C(N)=O

---

O1: at (-0.823, 0.266, 1.258)
C2: at (-0.369, 0.184, 0.125)
C3: at (0.287, 1.345, -0.564)
Si4: at (1.911, 1.777, 0.288)
N5: at (-0.387, -0.997, -0.552)
C6: at (-1.048, -2.127, 0.061)
O7: at (-2.428, -1.940, 0.223)
H8: at (-0.374, 2.207, -0.482)
H9: at (0.470, 1.145, -1.619)
H10: at (1.659, 2.279, 1.647)
H11: at (2.596, 2.816, -0.505)
H12: at (2.761, 0.573, 0.346)
H13: at (-0.255, -0.986, -1.547)
H14: at (-0.913, -2.990, -0.584)
H15: at (-0.568, -2.307, 1.022)
H16: at (-2.521, -1.245, 0.883)

SMILES: O=C(C[SiH3])NCO